Calculated bonds broken and formed (gas phase, 298.15 K, bond dissociation enthalpies in kcal/mol, from a machine-learned potential, ±0.5 kcal/mol)

NCCNS(=O)(=O)CS + OO -> NO + O=S(=O)(CS)NCCO
Broken: N-C in NCCNS(=O)(=O)CS 89.0, O-O in OO 50.1
Formed: N-O in NO 63.6, C-O in O=S(=O)(CS)NCCO 96.5
ΔH = 139.1 - 160.1 = -21.0 kcal/mol

NCCS(=O)(=O)NCF + ClCl -> Cl + NCC(Cl)S(=O)(=O)NCF
Broken: H-C in NCCS(=O)(=O)NCF 99.2, Cl-Cl in ClCl 57.8
Formed: H-Cl in Cl 103.0, C-Cl in NCC(Cl)S(=O)(=O)NCF 80.4
ΔH = 157.0 - 183.4 = -26.4 kcal/mol